# Electron affinities of radicals, computed (isolated molecules, 298.15 K, machine-learned potential, ±0.5 kcal/mol)

| radical | anion | electron affinity (kcal/mol) |
| --- | --- | --- |
| CC(C)(C)C[N]C(=O)OCCN | CC(C)(C)C[N-]C(=O)OCCN | 64.5 |
| CC(C)(C)CNC(=O)OCC[NH] | CC(C)(C)CNC(=O)OCC[NH-] | 22.8 |
| [O]OCC=COc1ccccc1 | [O-]OCC=COc1ccccc1 | 38.4 |
| [C]#Cc1cc(C(C)C)[nH]n1 | [C-]#Cc1cc(C(C)C)[nH]n1 | 68.7 |
| C#CC1=N[N]C(C(C)C)=C1 | C#Cc1cc(C(C)C)[n-]n1 | 70.1 |
| [CH2]C(=O)C1CCCC(C(C)=O)N1 | [CH2-]C(=O)C1CCCC(C(C)=O)N1 | 53.6 |
| CC(=O)C1CCCC(C(C)=O)[N]1 | CC(=O)C1CCCC(C(C)=O)[N-]1 | 43.2 |
| CCC=NC(=O)[CH]NC(C)=O | CCC=NC(=O)[CH-]NC(C)=O | 46.4 |
| CCC=NC(=O)C[N]C(C)=O | CCC=NC(=O)C[N-]C(C)=O | 68.4 |
| [CH2]C(=O)NCC(=O)N=CCC | [CH2-]C(=O)NCC(=O)N=CCC | 44.9 |
| [NH]C(=O)C1C(=O)OCC1CCl | [NH-]C(=O)C1C(=O)OCC1CCl | 78.8 |
| NC(=O)[C]1C(=O)OCC1CCl | NC(=O)[C-]1C(=O)OCC1CCl | 70.8 |